Molecules in contact, calculated (gas phase, best geometry found, against the relaxed molecules far apart, from a machine-learned potential, ±0.1 kcal/mol):

| pair | binding energy (kcal/mol) | closest contact |
| --- | --- | --- |
| C=C[C@@H](O)OC with ethylene (C=C) | 3.8 | H···C 2.46 Å |
| trimethylamine (CN(C)C) with acetonitrile (CC#N) | 4.8 | N···H 2.41 Å |
| acetonitrile (CC#N) with tetrahydrofuran (C1CCOC1) | 5.5 | H···O 2.36 Å |
| tetramethylammonium (C[N+](C)(C)C) with fluoroform (FC(F)F) | 5.9 | H···F 2.60 Å |
| [SiH3]/C=C/CCl with formaldehyde (C=O) | 3.9 | H···O 2.44 Å |
| C=C/C=C/CC with OC=O | 5.5 | C···H 2.31 Å |
| ethylene oxide (C1CO1) with chlorine (ClCl) | 4.4 | O···Cl 2.64 Å |
| C=C[C@@H](F)Cl with water (O) | 4.2 | F···H 2.20 Å |
| NCCCCF with N-methylacetamide (CNC(C)=O) | 6.8 | H···O 2.24 Å |
| C[C@@H](Cl)C(=O)O with pyridine (c1ccncc1) | 13.3 | H···N 1.71 Å |
| C[C@@H]1C=C1F with toluene (Cc1ccccc1) | 3.6 | H···H 2.48 Å |
| benzene (c1ccccc1) with dimethyl sulfoxide (CS(C)=O) | 4.2 | C···H 2.79 Å |

20
C=C[C@@H](O)OC and C=C, binding energy 3.8 kcal/mol
C -1.16 1.77 -1.31
C -0.03 1.09 -1.51
C 0.99 0.84 -0.44
O 0.52 1.05 0.85
O 1.45 -0.48 -0.64
C 2.57 -0.79 0.16
H -1.86 1.94 -2.11
H -1.39 2.18 -0.34
H 0.21 0.69 -2.49
H 1.84 1.53 -0.55
H -0.24 0.47 0.98
H 2.33 -0.74 1.22
H 3.39 -0.10 -0.04
H 2.88 -1.80 -0.11
C -1.40 -1.69 1.04
C -2.44 -0.86 1.07
H -1.11 -2.27 1.91
H -0.80 -1.82 0.14
H -2.72 -0.29 0.20
H -3.03 -0.73 1.97

19
CN(C)C and CC#N, binding energy 4.8 kcal/mol
C 1.28 1.61 0.70
N 0.40 0.48 0.46
C -0.92 0.74 1.02
C 0.96 -0.72 1.06
H 1.41 1.81 1.77
H 0.86 2.50 0.23
H 2.26 1.41 0.27
H -1.35 1.62 0.54
H -1.57 -0.11 0.83
H -0.88 0.92 2.10
H 1.09 -0.62 2.15
H 0.30 -1.57 0.87
H 1.94 -0.93 0.63
C -0.75 -0.86 -2.41
C -1.39 -1.84 -1.54
N -1.88 -2.60 -0.82
H -0.18 -0.17 -1.78
H -0.08 -1.36 -3.11
H -1.50 -0.31 -2.97

19
CC#N and C1CCOC1, binding energy 5.5 kcal/mol
C 0.62 0.21 2.86
C -0.44 -0.63 2.31
N -1.27 -1.29 1.86
H 1.05 0.79 2.05
H 0.21 0.87 3.61
H 1.39 -0.42 3.31
C -0.19 -0.99 -1.51
C -0.87 0.30 -1.95
C -0.58 1.21 -0.77
O 0.71 0.82 -0.29
C 1.06 -0.46 -0.82
H 0.04 -1.66 -2.33
H -0.82 -1.51 -0.79
H -0.39 0.69 -2.86
H -1.93 0.19 -2.14
H -0.53 2.27 -1.03
H -1.32 1.07 0.02
H 1.88 -0.34 -1.53
H 1.39 -1.10 -0.00